Calculated isomers of C8H12ClNOS (isolated molecules, 298.15 K, ±0.5 kcal/mol)

| isomer | relative enthalpy (kcal/mol) |
| --- | --- |
| CC(C)(C)Oc1ncsc1CCl | 0.0 |
| C=C[C@]1(/C=N/O)CCSC[C@H]1Cl | 43.6 |